Vibrations (computed, gas phase, harmonic)

CO[C@@]1(Cn2ccnc2)CC[C@@](S)([Si](C)(C)C)O1, C12H22N2O2SSi

Harmonic vibrations (cm^-1): 25, 33, 34, 48, 75, 106, 111, 125, 141, 152, 154, 168, 174, 186, 191, 208, 222, 238, 249, 266, 281, 298, 310, 364, 371, 392, 417, 450, 577, 623, 631, 634, 672, 683, 697, 703, 708, 732, 755, 761, 770, 780, 821, 825, 857, 864, 867, 872, 880, 892, 907, 914, 983, 1000, 1024, 1049, 1065, 1098, 1103, 1106, 1138, 1150, 1183, 1183, 1207, 1236, 1263, 1268, 1287, 1288, 1294, 1296, 1316, 1340, 1370, 1379, 1404, 1426, 1456, 1458, 1462, 1468, 1470, 1473, 1478, 1479, 1490, 1496, 1514, 1522, 1542, 1544, 2706, 3020, 3028, 3029, 3031, 3063, 3072, 3080, 3100, 3108, 3109, 3111, 3117, 3121, 3122, 3125, 3130, 3147, 3150, 3246, 3260, 3295
Zero-point energy: 206.9 kcal/mol
Entropy at 298.15 K (vibrations below 60 cm^-1 counted as 60): 632.9 J/(mol K)
Rotational constants (GHz): 0.746, 0.201, 0.180

CO[C@@]1(Cn2ccnc2)CC[C@](S)([Si](C)(C)C)O1, C12H22N2O2SSi

Harmonic vibrations (cm^-1): 33, 54, 65, 79, 91, 94, 104, 125, 134, 146, 156, 174, 184, 190, 192, 205, 215, 243, 250, 263, 280, 297, 308, 342, 378, 395, 402, 453, 591, 616, 631, 652, 672, 681, 697, 702, 720, 746, 759, 766, 773, 785, 817, 825, 861, 864, 870, 872, 879, 894, 910, 914, 954, 994, 1011, 1051, 1067, 1091, 1097, 1126, 1137, 1163, 1182, 1184, 1218, 1239, 1262, 1269, 1286, 1289, 1293, 1296, 1318, 1340, 1373, 1388, 1404, 1435, 1456, 1457, 1458, 1467, 1468, 1473, 1474, 1481, 1488, 1504, 1510, 1515, 1541, 1545, 2692, 3026, 3027, 3028, 3030, 3061, 3077, 3080, 3102, 3106, 3108, 3109, 3110, 3121, 3124, 3125, 3134, 3143, 3150, 3246, 3257, 3282
Zero-point energy: 207.0 kcal/mol
Entropy at 298.15 K (vibrations below 60 cm^-1 counted as 60): 628.8 J/(mol K)
Rotational constants (GHz): 0.460, 0.330, 0.237

CO[C@@]1(F)[C@@H](CCO)C[C@H]2COC[C@]21C(C)C, C13H23FO3

Harmonic vibrations (cm^-1): 70, 100, 101, 107, 135, 150, 171, 181, 187, 209, 215, 233, 246, 273, 275, 302, 332, 345, 346, 365, 411, 436, 458, 475, 502, 517, 555, 610, 650, 671, 715, 748, 824, 851, 883, 894, 924, 938, 951, 964, 975, 976, 990, 1020, 1035, 1039, 1050, 1085, 1099, 1111, 1128, 1130, 1157, 1169, 1181, 1187, 1193, 1202, 1208, 1229, 1246, 1255, 1271, 1283, 1302, 1313, 1322, 1353, 1360, 1363, 1369, 1374, 1382, 1385, 1404, 1406, 1410, 1429, 1457, 1481, 1489, 1494, 1495, 1499, 1502, 1512, 1514, 1523, 1524, 1530, 1538, 3012, 3017, 3034, 3037, 3045, 3049, 3050, 3056, 3061, 3065, 3071, 3092, 3098, 3110, 3114, 3120, 3120, 3122, 3129, 3139, 3148, 3158, 3743
Zero-point energy: 222.8 kcal/mol
Entropy at 298.15 K (vibrations below 60 cm^-1 counted as 60): 537.2 J/(mol K)
Rotational constants (GHz): 0.660, 0.468, 0.346